Bond strengths, calculated (gas phase, 298.15 K, some bonds left out, ±0.5 kcal/mol):

C=CC(O)=CC(=O)CCCO:

| bond | radicals formed | bond dissociation enthalpy (kcal/mol) |
| --- | --- | --- |
| C-C | [CH2]C(=O)C=C(O)C=C + [CH2]CO | 84.3 |
| C-C | [CH2]CC(=O)C=C(O)C=C + [CH2]O | 87.0 |
| C-C | C=CC(O)=C[C]=O + [CH2]CCO | 89.3 |
| C-H | C=CC(O)=CC(=O)[CH]CCO + [H] (hydrogen atom) | 90.1 |
| C-H | C=CC(O)=CC(=O)CC[CH]O + [H] (hydrogen atom) | 92.3 |
| C-O | [CH2]CCC(=O)C=C(O)C=C + [OH] (hydroxyl radical) | 94.8 |
| O-H | C=CC([O])=CC(=O)CCCO + [H] (hydrogen atom) | 97.1 |
| C-H | C=CC(O)=CC(=O)C[CH]CO + [H] (hydrogen atom) | 98.3 |
| O-H | C=CC(O)=CC(=O)CCC[O] + [H] (hydrogen atom) | 104.4 |
| C-C | [CH]=C(O)C=C + O=[C]CCCO | 109.6 |
| C-O | C=C[C]=CC(=O)CCCO + [OH] (hydroxyl radical) | 111.6 |
| C-H | C=[C]C(O)=CC(=O)CCCO + [H] (hydrogen atom) | 111.9 |
| C-H | [CH]=CC(O)=CC(=O)CCCO + [H] (hydrogen atom) | 112.9 |
| C-H | C=CC(O)=[C]C(=O)CCCO + [H] (hydrogen atom) | 116.3 |

C=CC(O)=CC(=O)CCOC:

| bond | radicals formed | bond dissociation enthalpy (kcal/mol) |
| --- | --- | --- |
| C-C | [CH2]C(=O)C=C(O)C=C + [CH2]OC | 80.6 |
| C-O | C=CC(O)=CC(=O)CC[O] + [CH3] (methyl radical) | 84.2 |
| C-O | [CH2]CC(=O)C=C(O)C=C + C[O] (methoxy radical) | 85.6 |
| C-C | C=CC(O)=C[C]=O + [CH2]COC | 89.0 |
| C-H | C=CC(O)=CC(=O)[CH]COC + [H] (hydrogen atom) | 92.0 |
| C-H | C=CC(O)=CC(=O)C[CH]OC + [H] (hydrogen atom) | 94.5 |
| C-H | [CH2]OCCC(=O)C=C(O)C=C + [H] (hydrogen atom) | 96.4 |
| O-H | C=CC([O])=CC(=O)CCOC + [H] (hydrogen atom) | 97.4 |
| C-C | [CH]=C(O)C=C + COCC[C]=O | 110.0 |
| C-H | C=[C]C(O)=CC(=O)CCOC + [H] (hydrogen atom) | 112.0 |
| C-H | [CH]=CC(O)=CC(=O)CCOC + [H] (hydrogen atom) | 112.6 |
| C-O | C=C[C]=CC(=O)CCOC + [OH] (hydroxyl radical) | 112.7 |
| C-H | C=CC(O)=[C]C(=O)CCOC + [H] (hydrogen atom) | 116.5 |

C=CCC(=O)C=C(O)C1CO1:

| bond | radicals formed | bond dissociation enthalpy (kcal/mol) |
| --- | --- | --- |
| C-C | [CH2]C=C (allyl radical) + O=[C]C=C(O)C1CO1 | 73.5 |
| C-H | C=C[CH]C(=O)C=C(O)C1CO1 + [H] (hydrogen atom) | 79.5 |
| C-C | [CH]=C (vinyl radical) + [CH2]C(=O)C=C(O)C1CO1 | 93.8 |
| O-H | C=CCC(=O)C=C([O])C1CO1 + [H] (hydrogen atom) | 97.0 |
| C-H | C=CCC(=O)C=C(O)[C]1CO1 + [H] (hydrogen atom) | 97.1 |
| C-H | C=CCC(=O)C=C(O)C1[CH]O1 + [H] (hydrogen atom) | 104.3 |
| C-H | C=[C]CC(=O)C=C(O)C1CO1 + [H] (hydrogen atom) | 108.5 |
| C-C | C=CC[C]=O + [CH]=C(O)C1CO1 | 109.0 |
| C-H | [CH]=CCC(=O)C=C(O)C1CO1 + [H] (hydrogen atom) | 111.1 |
| C-H | C=CCC(=O)[C]=C(O)C1CO1 + [H] (hydrogen atom) | 117.7 |
| C-O | C=CCC(=O)C=[C]C1CO1 + [OH] (hydroxyl radical) | 120.8 |

C=CCC(=O)C=CO:

| bond | radicals formed | bond dissociation enthalpy (kcal/mol) |
| --- | --- | --- |
| C-C | [CH2]C=C (allyl radical) + O=[C]C=CO | 72.9 |
| C-H | C=C[CH]C(=O)C=CO + [H] (hydrogen atom) | 79.6 |
| C-C | [CH]=C (vinyl radical) + [CH2]C(=O)C=CO | 93.8 |
| O-H | C=CCC(=O)C=C[O] + [H] (hydrogen atom) | 94.3 |
| C-C | C=CC[C]=O + [CH]=CO | 107.3 |
| C-H | C=[C]CC(=O)C=CO + [H] (hydrogen atom) | 108.2 |
| C-H | [CH]=CCC(=O)C=CO + [H] (hydrogen atom) | 111.8 |
| C-H | C=CCC(=O)[C]=CO + [H] (hydrogen atom) | 116.2 |
| C-O | [CH]=CC(=O)CC=C + [OH] (hydroxyl radical) | 119.2 |